# Heart of single atoms of Al, Cl and H, Al3H8Cl9, computed

Start (Å):
H (-0.01, 1.68, -0.04); H (0.74, 3.07, -0.04); Cl (2.11, 3.96, 0.05); Cl (3.67, 3.86, 0.03); H (4.91, 2.67, 0.03); Cl (5.38, 1.25, 0.08); Al (4.80, -0.27, -0.02); H (3.88, -1.59, 0.05); Cl (2.57, -2.73, -0.04); Cl (1.42, -3.78, -0.07); H (0.43, -5.07, 0.08); H (-1.36, -3.67, -0.05); H (-2.56, -2.70, -0.05); Cl (-3.80, -1.48, 0.00); Cl (-4.80, -0.21, -0.01); H (-5.32, 1.27, -0.04); Cl (-4.89, 2.79, -0.01); Al (-3.68, 3.85, 0.00); Cl (-2.13, 3.91, 0.03); Al (-0.72, 3.23, 0.07)

Relaxed: AlHCl, 5 HCl (hydrogen chloride), 2 AlCl, H2 (hydrogen) and Cl
Energy released: 58.4 eV, ±2%

Relaxed positions (Å):
H -2.38 0.60 0.34
H 1.58 2.18 -0.05
Cl 2.75 2.69 0.03
Cl 5.94 4.30 -0.05
H 7.19 4.07 0.09
Cl 8.39 1.74 0.33
Al 6.38 1.00 0.22
H 3.91 -0.53 0.15
Cl 3.06 -1.49 0.16
Cl 1.01 -4.49 0.17
H -0.14 -3.96 -0.00
H -1.69 -2.31 -0.16
H -1.96 -2.80 -0.65
Cl -4.68 -1.76 -0.27
Cl -7.46 -1.01 -0.31
H -6.93 0.16 -0.15
Cl -5.44 1.98 0.13
Al -5.42 4.14 -0.04
Cl -2.13 3.76 0.02
Al -1.35 1.80 0.10

Heated to 2200 K, 1.5 ps at each temperature: AlHCl, AlCl2, 5 HCl, AlCl and H2